# Bond dissociation enthalpy by substituent, computed (isolated molecules, 298.15 K, machine-learned potential, ±0.5 kcal/mol)

substituent: molecule; product; bond dissociation enthalpy (kcal/mol)
4-nitrophenyl: C=CNC(C=C)c1ccc([N+](=O)[O-])cc1; C=CN[C](C=C)c1ccc([N+](=O)[O-])cc1 + [H]; 72.9
propynyl: C=CNC(C#CC)C=C; C=CN[C](C#CC)C=C + [H]; 73.5
4-cyanophenyl: C=CNC(C=C)c1ccc(C#N)cc1; C=CN[C](C=C)c1ccc(C#N)cc1 + [H]; 73.9
4-fluorophenyl: C=CNC(C=C)c1ccc(F)cc1; C=CN[C](C=C)c1ccc(F)cc1 + [H]; 74.5
isopropenyl: C=CNC(C=C)C(=C)C; C=CN[C](C=C)C(=C)C + [H]; 74.9
H: C=CCNC=C; C=C[CH]NC=C + [H]; 77.7
fluoromethyl: C=CNC(C=C)CF; C=CN[C](C=C)CF + [H]; 77.9
allyl: C=CCC(C=C)NC=C; C=CC[C](C=C)NC=C + [H]; 78.2
isopropyl: C=CNC(C=C)C(C)C; C=CN[C](C=C)C(C)C + [H]; 78.2
trimethylsilyl: C=CNC(C=C)[Si](C)(C)C; C=CN[C](C=C)[Si](C)(C)C + [H]; 78.3
dimethylphosphino: C=CNC(C=C)P(C)C; C=CN[C](C=C)P(C)C + [H]; 78.6
benzyl: C=CNC(C=C)Cc1ccccc1; C=CN[C](C=C)Cc1ccccc1 + [H]; 79.5
chloromethyl: C=CNC(C=C)CCl; C=CN[C](C=C)CCl + [H]; 79.9
methoxy: C=CNC(C=C)OC; C=CN[C](C=C)OC + [H]; 80.6
phenoxy: C=CNC(C=C)Oc1ccccc1; C=CN[C](C=C)Oc1ccccc1 + [H]; 80.8
cyanomethyl: C=CNC(C=C)CC#N; C=CN[C](C=C)CC#N + [H]; 81.7
propargyl: C#CCC(C=C)NC=C; C#CC[C](C=C)NC=C + [H]; 82.3
chloro: C=CNC(Cl)C=C; C=CN[C](Cl)C=C + [H]; 83.3
bromo: C=CNC(Br)C=C; C=CN[C](Br)C=C + [H]; 84.2
fluoro: C=CNC(F)C=C; C=CN[C](F)C=C + [H]; 84.8